Computed enthalpies of isomers of C13H13N (isolated molecules, 298.15 K, ±0.01 eV)

isomer,relative enthalpy (eV)
N#Cc1ccc([C@H]2C[C@H]2C2CC2)cc1,0.005
N#Cc1ccc([C@H]2C[C@@H]2C2CC2)cc1,0.000